Proton affinities (computed, isolated molecules, 298.15 K, machine-learned potential, ±0.02 eV)

[N-]=[N+]=NC(=O)CC(N)=O:

ion formed	atom	proton affinity (eV)
[N-]=[N+]=NC(=O)CC(N)=[OH+]	O	9.187

C#CCC(O)Cl:

ion formed	atom	proton affinity (eV)
C#CCC([OH2+])Cl	O	7.765